Calculated forces (±9 meV/Å), one bond to hydrogen stretched or pressed. Atoms in the order of the SMILES, hydrogens last

molecule,bond,relaxed length (Å),length (Å),"force on H, away from its neighbour (meV/Å)",energy above the relaxed shape (meV)
CC(=O)OC(=C=O)Cc1ccc(C#N)cc1,C8–H21,1.092,0.961,6234,357
Br[C@@H]1CC[C@@H](Cc2ccccc2)CC1,C9–H24,1.081,1.190,-2810,171
CO[C@](O)(CC(N)=O)OC(F)(F)F,N7–H21,1.002,1.202,-5166,633